Acidities of COc1cc(C=O)c(O)o1 (calculated, gas phase, 298.15 K, ±2 kJ/mol):

ion formed,atom,deprotonation enthalpy (kJ/mol)
COc1cc(C=O)c([O-])o1,O,1356.5